## Effects of one substituent, calculated (gas phase, 298.15 K, machine-learned potential, ±0.02 eV)

### Bond dissociation enthalpy

substituent,molecule,product,bond dissociation enthalpy (eV)
aminomethyl,C=Cc1cccc2ccc(CN)cc12,C=Cc1c[c]cc2ccc(CN)cc12 + [H],4.886
H,C=Cc1cccc2ccccc12,C=Cc1c[c]cc2ccccc12 + [H],4.886
tert-butyl,C=Cc1cccc2ccc(C(C)(C)C)cc12,C=Cc1c[c]cc2ccc(C(C)(C)C)cc12 + [H],4.887
methoxycarbonyl,C=Cc1cccc2ccc(C(=O)OC)cc12,C=Cc1c[c]cc2ccc(C(=O)OC)cc12 + [H],4.887
isopropyl,C=Cc1cccc2ccc(C(C)C)cc12,C=Cc1c[c]cc2ccc(C(C)C)cc12 + [H],4.887
ethyl,C=Cc1cccc2ccc(CC)cc12,C=Cc1c[c]cc2ccc(CC)cc12 + [H],4.887
methyl,C=Cc1cccc2ccc(C)cc12,C=Cc1c[c]cc2ccc(C)cc12 + [H],4.888
phenyl,C=Cc1cccc2ccc(-c3ccccc3)cc12,C=Cc1c[c]cc2ccc(-c3ccccc3)cc12 + [H],4.888
hydroxymethyl,C=Cc1cccc2ccc(CO)cc12,C=Cc1c[c]cc2ccc(CO)cc12 + [H],4.889
carboxy,C=Cc1cccc2ccc(C(=O)O)cc12,C=Cc1c[c]cc2ccc(C(=O)O)cc12 + [H],4.889
cyclopropyl,C=Cc1cccc2ccc(C3CC3)cc12,C=Cc1c[c]cc2ccc(C3CC3)cc12 + [H],4.889
vinyl,C=Cc1ccc2cccc(C=C)c2c1,C=Cc1ccc2c[c]cc(C=C)c2c1 + [H],4.889
acetyl,C=Cc1cccc2ccc(C(C)=O)cc12,C=Cc1c[c]cc2ccc(C(C)=O)cc12 + [H],4.889
ethynyl,C#Cc1ccc2cccc(C=C)c2c1,C#Cc1ccc2c[c]cc(C=C)c2c1 + [H],4.890
carbamoyl,C=Cc1cccc2ccc(C(N)=O)cc12,C=Cc1c[c]cc2ccc(C(N)=O)cc12 + [H],4.891
formyl,C=Cc1cccc2ccc(C=O)cc12,C=Cc1c[c]cc2ccc(C=O)cc12 + [H],4.891
acetamido,C=Cc1cccc2ccc(NC(C)=O)cc12,C=Cc1c[c]cc2ccc(NC(C)=O)cc12 + [H],4.891
trifluoromethyl,C=Cc1cccc2ccc(C(F)(F)F)cc12,C=Cc1c[c]cc2ccc(C(F)(F)F)cc12 + [H],4.892
methylsulfonyl,C=Cc1cccc2ccc(S(C)(=O)=O)cc12,C=Cc1c[c]cc2ccc(S(C)(=O)=O)cc12 + [H],4.893
dimethylamino,C=Cc1cccc2ccc(N(C)C)cc12,C=Cc1c[c]cc2ccc(N(C)C)cc12 + [H],4.894
acetoxy,C=Cc1cccc2ccc(OC(C)=O)cc12,C=Cc1c[c]cc2ccc(OC(C)=O)cc12 + [H],4.894
methylthio,C=Cc1cccc2ccc(SC)cc12,C=Cc1c[c]cc2ccc(SC)cc12 + [H],4.895
chloro,C=Cc1cccc2ccc(Cl)cc12,C=Cc1c[c]cc2ccc(Cl)cc12 + [H],4.895
bromo,C=Cc1cccc2ccc(Br)cc12,C=Cc1c[c]cc2ccc(Br)cc12 + [H],4.896
mercapto,C=Cc1cccc2ccc(S)cc12,C=Cc1c[c]cc2ccc(S)cc12 + [H],4.896
cyano,C=Cc1cccc2ccc(C#N)cc12,C=Cc1c[c]cc2ccc(C#N)cc12 + [H],4.896
methoxy,C=Cc1cccc2ccc(OC)cc12,C=Cc1c[c]cc2ccc(OC)cc12 + [H],4.897
amino,C=Cc1cccc2ccc(N)cc12,C=Cc1c[c]cc2ccc(N)cc12 + [H],4.897
nitro,C=Cc1cccc2ccc([N+](=O)[O-])cc12,C=Cc1c[c]cc2ccc([N+](=O)[O-])cc12 + [H],4.897
fluoro,C=Cc1cccc2ccc(F)cc12,C=Cc1c[c]cc2ccc(F)cc12 + [H],4.897
hydroxy,C=Cc1cccc2ccc(O)cc12,C=Cc1c[c]cc2ccc(O)cc12 + [H],4.898

### Proton affinity

substituent,molecule,product,proton affinity (eV)
nitro,O=[N+]([O-])c1ccn[nH]1,O=[N+]([O-])c1cc[nH+][nH]1,8.556
cyano,N#Cc1ccn[nH]1,N#Cc1cc[nH+][nH]1,8.621
trifluoromethyl,FC(F)(F)c1ccn[nH]1,FC(F)(F)c1cc[nH+][nH]1,8.830
methylsulfonyl,CS(=O)(=O)c1ccn[nH]1,CS(=O)(=O)c1cc[nH+][nH]1,8.906
formyl,O=Cc1ccn[nH]1,O=Cc1cc[nH+][nH]1,8.940
carboxy,O=C(O)c1ccn[nH]1,O=C(O)c1cc[nH+][nH]1,9.016
fluoro,Fc1ccn[nH]1,Fc1cc[nH+][nH]1,9.037
chloro,Clc1ccn[nH]1,Clc1cc[nH+][nH]1,9.080
bromo,Brc1ccn[nH]1,Brc1cc[nH+][nH]1,9.111
acetyl,CC(=O)c1ccn[nH]1,CC(=O)c1cc[nH+][nH]1,9.118
methoxycarbonyl,COC(=O)c1ccn[nH]1,COC(=O)c1cc[nH+][nH]1,9.160
carbamoyl,NC(=O)c1ccn[nH]1,NC(=O)c1cc[nH+][nH]1,9.179
ethynyl,C#Cc1ccn[nH]1,C#Cc1cc[nH+][nH]1,9.196
mercapto,Sc1ccn[nH]1,Sc1cc[nH+][nH]1,9.237
H,c1cn[nH]c1,c1c[nH][nH+]c1,9.252
hydroxy,Oc1ccn[nH]1,Oc1cc[nH+][nH]1,9.420
vinyl,C=Cc1ccn[nH]1,C=Cc1cc[nH+][nH]1,9.427
methyl,Cc1ccn[nH]1,Cc1cc[nH+][nH]1,9.480
methylthio,CSc1ccn[nH]1,CSc1cc[nH+][nH]1,9.480
acetoxy,CC(=O)Oc1ccn[nH]1,CC(=O)Oc1cc[nH+][nH]1,9.517
ethyl,CCc1ccn[nH]1,CCc1cc[nH+][nH]1,9.527
phenyl,c1ccc(-c2ccn[nH]2)cc1,c1ccc(-c2cc[nH+][nH]2)cc1,9.540
methoxy,COc1ccn[nH]1,COc1cc[nH+][nH]1,9.551
hydroxymethyl,OCc1ccn[nH]1,OCc1cc[nH+][nH]1,9.562
isopropyl,CC(C)c1ccn[nH]1,CC(C)c1cc[nH+][nH]1,9.576
cyclopropyl,c1cc(C2CC2)[nH]n1,c1cc(C2CC2)[nH][nH+]1,9.609
tert-butyl,CC(C)(C)c1ccn[nH]1,CC(C)(C)c1cc[nH+][nH]1,9.623
amino,Nc1ccn[nH]1,Nc1cc[nH+][nH]1,9.673
benzyl,c1ccc(Cc2ccn[nH]2)cc1,c1ccc(Cc2cc[nH+][nH]2)cc1,9.678
aminomethyl,NCc1ccn[nH]1,NCc1cc[nH+][nH]1,9.685
dimethylamino,CN(C)c1ccn[nH]1,CN(C)c1cc[nH+][nH]1,9.905

substituent,molecule,product,proton affinity (eV)
nitro,CC(=O)NCNC(=O)NC[N+](=O)[O-],CC(=O)NCNC(=[OH+])NC[N+](=O)[O-],9.433
methylthio,CSCNC(=O)NCNC(C)=O,CSCNC(=[OH+])NCNC(C)=O,9.584
cyano,CC(=O)NCNC(=O)NCC#N,CC(=O)NCNC(=[OH+])NCC#N,9.600
carboxy,CC(=O)NCNC(=O)NCC(=O)O,CC(=O)NCNC(=[OH+])NCC(=O)O,9.649
chloro,CC(=O)NCNC(=O)NCCl,CC(=O)NCNC(=[OH+])NCCl,9.663
methylsulfonyl,CC(=O)NCNC(=O)NCS(C)(=O)=O,CC(=O)NCNC(=[OH+])NCS(C)(=O)=O,9.676
fluoro,CC(=O)NCNC(=O)NCF,CC(=O)NCNC(=[OH+])NCF,9.686
trifluoromethyl,CC(=O)NCNC(=O)NCC(F)(F)F,CC(=O)NCNC(=[OH+])NCC(F)(F)F,9.693
mercapto,CC(=O)NCNC(=O)NCS,CC(=O)NCNC(=[OH+])NCS,9.754
bromo,CC(=O)NCNC(=O)NCBr,CC(=O)NCNC(=[OH+])NCBr,9.755
hydroxy,CC(=O)NCNC(=O)NCO,CC(=O)NCNC(=[OH+])NCO,9.779
methoxy,COCNC(=O)NCNC(C)=O,COCNC(=[OH+])NCNC(C)=O,9.827
acetoxy,CC(=O)NCNC(=O)NCOC(C)=O,CC(=O)NCNC(=[OH+])NCOC(C)=O,9.835
ethynyl,C#CCNC(=O)NCNC(C)=O,C#CCNC(=[OH+])NCNC(C)=O,9.864
formyl,CC(=O)NCNC(=O)NCC=O,CC(=O)NCNC(=[OH+])NCC=O,9.886
methoxycarbonyl,COC(=O)CNC(=O)NCNC(C)=O,COC(=O)CNC(=[OH+])NCNC(C)=O,9.913
benzyl,CC(=O)NCNC(=O)NCCc1ccccc1,CC(=O)NCNC(=[OH+])NCCc1ccccc1,9.913
hydroxymethyl,CC(=O)NCNC(=O)NCCO,CC(=O)NCNC(=[OH+])NCCO,9.934
dimethylamino,CC(=O)NCNC(=O)NCN(C)C,CC(=O)NCNC(=[OH+])NCN(C)C,9.945
H,CNC(=O)NCNC(C)=O,CNC(=[OH+])NCNC(C)=O,9.949
methyl,CCNC(=O)NCNC(C)=O,CCNC(=[OH+])NCNC(C)=O,9.969
acetyl,CC(=O)CNC(=O)NCNC(C)=O,CC(=O)CNC(=[OH+])NCNC(C)=O,9.996
isopropyl,CC(=O)NCNC(=O)NCC(C)C,CC(=O)NCNC(=[OH+])NCC(C)C,10.003
tert-butyl,CC(=O)NCNC(=O)NCC(C)(C)C,CC(=O)NCNC(=[OH+])NCC(C)(C)C,10.014
vinyl,C=CCNC(=O)NCNC(C)=O,C=CCNC(=[OH+])NCNC(C)=O,10.029
cyclopropyl,CC(=O)NCNC(=O)NCC1CC1,CC(=O)NCNC(=[OH+])NCC1CC1,10.052
carbamoyl,CC(=O)NCNC(=O)NCC(N)=O,CC(=O)NCNC(=[OH+])NCC(N)=O,10.070
phenyl,CC(=O)NCNC(=O)NCc1ccccc1,CC(=O)NCNC(=[OH+])NCc1ccccc1,10.085
amino,CC(=O)NCNC(=O)NCN,CC(=O)NCNC(=[OH+])NCN,10.122
acetamido,CC(=O)NCNC(=O)NCNC(C)=O,CC(=O)NCNC(=[OH+])NCNC(C)=O,10.246
aminomethyl,CC(=O)NCNC(=O)NCCN,CC(=O)NCNC(=[OH+])NCCN,10.302